Relaxed molecules: calculated positions (Å); atoms in the order of the SMILES, hydrogens last

**O=C[C@H](O)/C=C/C(=O)[C@@H]1CO1**

Positions:
O1 -3.824 1.173 -0.142
C2 -3.135 0.706 0.731
C3 -1.704 1.170 0.933
O4 -1.365 2.130 -0.019
C5 -0.791 -0.019 0.916
C6 0.175 -0.194 0.013
C7 1.036 -1.400 0.083
O8 0.877 -2.289 0.896
C9 2.169 -1.489 -0.890
C10 3.013 -0.310 -1.130
O11 2.054 -0.726 -2.091
H12 -3.508 -0.070 1.415
H13 -1.669 1.604 1.944
H14 -2.160 2.274 -0.550
H15 -0.933 -0.767 1.688
H16 0.344 0.530 -0.769
H17 2.595 -2.478 -0.998
H18 2.781 0.618 -0.622
H19 4.046 -0.464 -1.408

**CC#CCOC(=N)CC#CC**

Positions:
C1 3.567 -4.257 0.593
C2 2.841 -3.091 0.097
C3 2.235 -2.131 -0.306
C4 1.522 -0.971 -0.822
O5 0.494 -0.624 0.115
C6 -0.252 0.438 -0.243
N7 -0.050 1.068 -1.321
C8 -1.293 0.695 0.824
C9 -2.139 1.845 0.531
C10 -2.817 2.804 0.258
C11 -3.650 3.963 -0.053
H12 4.641 -4.106 0.507
H13 3.300 -5.148 0.027
H14 3.330 -4.434 1.640
H15 1.068 -1.183 -1.790
H16 2.189 -0.121 -0.954
H17 -0.719 1.829 -1.395
H18 -0.773 0.831 1.773
H19 -1.893 -0.210 0.930
H20 -3.278 4.476 -0.938
H21 -4.677 3.659 -0.242
H22 -3.649 4.669 0.774

**N#CC/C=C\[C@H]1C[C@H]1C1CCC1**

Positions:
N1 -0.941 -1.659 -4.877
C2 -0.692 -1.084 -3.906
C3 -0.358 -0.360 -2.676
C4 0.956 -0.807 -2.097
C5 1.079 -1.393 -0.904
C6 -0.059 -1.733 -0.011
C7 0.190 -2.025 1.443
C8 -0.509 -0.754 1.059
C9 0.178 0.566 1.202
C10 -0.313 1.762 0.353
C11 -0.042 2.675 1.567
C12 -0.099 1.418 2.463
H13 -0.323 0.704 -2.917
H14 -1.164 -0.504 -1.958
H15 1.836 -0.626 -2.701
H16 2.075 -1.649 -0.564
H17 -0.852 -2.305 -0.475
H18 1.211 -1.933 1.786
H19 -0.379 -2.812 1.911
H20 -1.579 -0.725 1.234
H21 1.255 0.445 1.068
H22 -1.383 1.678 0.155
H23 0.209 1.972 -0.579
H24 0.965 3.089 1.532
H25 -0.749 3.477 1.770
H26 -1.111 1.241 2.826
H27 0.597 1.342 3.296

**O=CCC(=O)NCc1ccc(C(F)(F)F)cc1**

Positions:
O1 0.548 -0.376 -3.939
C2 -0.603 -0.117 -4.205
C3 -1.530 0.757 -3.410
C4 -1.120 1.340 -2.068
O5 -1.960 1.910 -1.388
N6 0.174 1.213 -1.714
C7 0.660 1.716 -0.443
C8 0.598 0.685 0.655
C9 -0.637 0.305 1.190
C10 -0.700 -0.656 2.185
C11 0.472 -1.246 2.655
C12 0.369 -2.278 3.739
F13 -0.156 -1.764 4.861
F14 1.555 -2.798 4.062
F15 -0.426 -3.295 3.378
C16 1.703 -0.876 2.137
C17 1.760 0.091 1.137
H18 -1.059 -0.538 -5.117
H19 -2.459 0.203 -3.254
H20 -1.816 1.593 -4.056
H21 0.759 0.633 -2.296
H22 1.687 2.050 -0.580
H23 0.047 2.577 -0.183
H24 -1.539 0.772 0.817
H25 -1.654 -0.948 2.601
H26 2.607 -1.336 2.507
H27 2.719 0.383 0.730

**NC(=O)C[C@H](O)[C@H](O)c1ccc(C(F)(F)F)cc1**

Positions:
N1 2.647 -2.013 2.209
C2 1.872 -1.008 2.669
O3 2.148 -0.407 3.700
C4 0.644 -0.691 1.846
C5 0.257 0.780 1.956
O6 -0.017 1.141 3.295
C7 -1.033 1.098 1.196
O8 -2.111 0.399 1.779
C9 -0.933 0.748 -0.263
C10 -1.628 -0.330 -0.798
C11 -1.482 -0.665 -2.142
C12 -0.636 0.080 -2.951
C13 -0.447 -0.260 -4.397
F14 0.841 -0.516 -4.677
F15 -0.814 0.751 -5.196
F16 -1.150 -1.332 -4.767
C17 0.058 1.169 -2.427
C18 -0.096 1.501 -1.091
H19 2.419 -2.512 1.372
H20 3.439 -2.298 2.756
H21 -0.180 -1.301 2.221
H22 0.808 -0.960 0.802
H23 1.065 1.399 1.548
H24 0.723 0.791 3.816
H25 -1.192 2.178 1.292
H26 -2.024 0.547 2.727
H27 -2.288 -0.899 -0.162
H28 -2.025 -1.501 -2.556
H29 0.705 1.755 -3.064
H30 0.431 2.356 -0.689

**COC([SiH3])(CC1CCC1)OC**

Positions:
C1 -0.386 1.146 -2.601
O2 0.180 0.480 -1.488
C3 -0.713 -0.377 -0.803
Si4 -2.366 0.446 -0.278
C5 0.074 -0.900 0.395
C6 0.321 0.132 1.476
C7 1.206 -0.268 2.679
C8 1.762 1.173 2.687
C9 1.293 1.307 1.222
O10 -1.161 -1.427 -1.650
C11 -0.147 -2.305 -2.120
H12 -0.828 0.440 -3.305
H13 0.422 1.687 -3.084
H14 -1.151 1.864 -2.289
H15 -3.299 0.501 -1.416
H16 -2.950 -0.369 0.805
H17 -2.125 1.816 0.221
H18 -0.476 -1.746 0.813
H19 1.038 -1.270 0.035
H20 -0.626 0.524 1.858
H21 0.712 -0.638 3.575
H22 1.970 -0.983 2.369
H23 1.182 1.813 3.350
H24 2.820 1.308 2.898
H25 2.072 1.006 0.524
H26 0.873 2.255 0.893
H27 0.180 -2.993 -1.339
H28 -0.591 -2.873 -2.932
H29 0.712 -1.746 -2.494

**CC(=O)C(=O)C(=O)F**

Positions:
C1 -0.828 -1.519 0.511
C2 -0.015 -0.270 0.580
O3 0.493 0.196 1.572
C4 0.203 0.491 -0.729
O5 -0.202 0.122 -1.798
C6 1.022 1.772 -0.581
O7 2.161 1.908 -0.844
F8 0.248 2.772 -0.144
H9 -0.349 -2.228 -0.165
H10 -0.924 -1.946 1.504
H11 -1.808 -1.297 0.091

**CC#C[C@H]1CC(=O)OC1=O**

Positions:
C1 -0.769 -3.165 -0.854
C2 -0.477 -1.746 -0.684
C3 -0.223 -0.576 -0.554
C4 0.079 0.835 -0.373
C5 -0.529 1.491 0.867
C6 0.546 2.436 1.343
O7 0.472 3.323 2.128
O8 1.743 2.110 0.730
C9 1.572 1.110 -0.208
O10 2.489 0.619 -0.776
H11 0.107 -3.689 -1.229
H12 -1.056 -3.614 0.095
H13 -1.583 -3.308 -1.561
H14 -0.215 1.391 -1.267
H15 -0.700 0.756 1.653
H16 -1.455 2.027 0.689